Molecules in contact (calculated, isolated molecules, best geometry found, against the relaxed molecules far apart, ±0.1 kcal/mol):

pair: interaction energy (kcal/mol); closest contact
bromine (BrBr) with hydrogen ([H][H]): -0.8; Br···H 3.01 Å
CC(C)(C)C=S with ethane (CC): -1.9; H···H 2.46 Å

4
BrBr and [H][H], interaction energy -0.8 kcal/mol
Br -0.694 3.068 -0.633
Br -0.192 0.887 -0.184
H 0.243 -2.081 0.113
H 0.642 -1.874 0.704

24
CC(C)(C)C=S and CC, interaction energy -1.9 kcal/mol
C 1.054 1.009 0.584
C 0.753 0.869 -0.914
C 1.268 2.112 -1.649
C -0.742 0.710 -1.138
C 1.552 -0.305 -1.414
S 1.008 -1.652 -2.119
H 2.123 1.137 0.761
H 0.717 0.130 1.133
H 0.537 1.884 0.980
H 1.046 2.053 -2.714
H 0.784 3.002 -1.245
H 2.345 2.227 -1.526
H -1.261 1.593 -0.763
H -0.969 0.596 -2.197
H -1.129 -0.165 -0.619
H 2.626 -0.190 -1.260
C -0.916 -2.379 1.600
C -2.011 -1.373 1.925
H -0.137 -2.376 2.362
H -1.316 -3.390 1.542
H -0.444 -2.159 0.643
H -2.780 -1.365 1.154
H -1.612 -0.361 2.001
H -2.494 -1.608 2.872